Conformers, computed (gas phase, atoms numbered as in the SMILES, hydrogens last, machine-learned potential, ±0.004 eV)

CCC[P@](C)c1nsnc1[C@H](C)c1ccccc1[Si](C)(C)C:

conformer: shape | ΔE (eV)
1: C1-C2-C3-P4 -177°; C2-C3-P4-C5 -77°; C3-P4-C6-N7 83°; N9-C10-C11-C12 13°; C10-C11-C13-C14 49° | 0.000
2: C1-C2-C3-P4 -177°; C2-C3-P4-C5 -82°; C3-P4-C6-N7 105°; N9-C10-C11-C12 -80°; C10-C11-C13-C14 113° | 0.159
3: C1-C2-C3-P4 62°; C2-C3-P4-C5 -98°; C3-P4-C6-N7 54°; N9-C10-C11-C12 98°; C10-C11-C13-C14 92° | 0.201
4: C1-C2-C3-P4 -90°; C2-C3-P4-C5 30°; C3-P4-C6-N7 9°; N9-C10-C11-C12 29°; C10-C11-C13-C14 34° | 0.292
5: C1-C2-C3-P4 72°; C2-C3-P4-C5 19°; C3-P4-C6-N7 -6°; N9-C10-C11-C12 21°; C10-C11-C13-C14 41° | 0.318

CCC[P@](COC)[C@H]1CC[C@H](Cl)[C@H](Cc2n[nH]c3ccccc23)C1:

1: C1-C2-C3-P4 -61°; C2-C3-P4-C5 -63°; C3-P4-C5-O6 88°; P4-C5-O6-C7 76°; C3-P4-C8-C9 180°; P4 on C8 equatorial; Cl12 on C11 equatorial; C14 on C13 axial | 0.000
2: C1-C2-C3-P4 63°; C2-C3-P4-C5 -102°; C3-P4-C5-O6 171°; P4-C5-O6-C7 -179°; C3-P4-C8-C9 160°; P4 on C8 equatorial; Cl12 on C11 equatorial; C14 on C13 axial | 0.024
3: C1-C2-C3-P4 63°; C2-C3-P4-C5 -102°; C3-P4-C5-O6 -166°; P4-C5-O6-C7 -75°; C3-P4-C8-C9 62°; P4 on C8 equatorial; Cl12 on C11 equatorial; C14 on C13 axial | 0.060
4: C1-C2-C3-P4 54°; C2-C3-P4-C5 164°; C3-P4-C5-O6 76°; P4-C5-O6-C7 -180°; C3-P4-C8-C9 55°; P4 on C8 equatorial; Cl12 on C11 equatorial; C14 on C13 axial | 0.074
5: C1-C2-C3-P4 -62°; C2-C3-P4-C5 -155°; C3-P4-C5-O6 -168°; P4-C5-O6-C7 -179°; C3-P4-C8-C9 66°; P4 on C8 equatorial; Cl12 on C11 equatorial; C14 on C13 axial | 0.081

CCC[P@](COC)[C@H]1CC[C@H](Cl)[C@@H](Cc2n[nH]c3ccccc23)C1:

1: C1-C2-C3-P4 -172°; C2-C3-P4-C5 -62°; C3-P4-C5-O6 -50°; P4-C5-O6-C7 176°; C3-P4-C8-C9 173°; P4 on C8 equatorial; Cl12 on C11 equatorial; C14 on C13 equatorial | 0.000
2: C1-C2-C3-P4 -65°; C2-C3-P4-C5 -70°; C3-P4-C5-O6 -53°; P4-C5-O6-C7 179°; C3-P4-C8-C9 166°; P4 on C8 equatorial; Cl12 on C11 equatorial; C14 on C13 equatorial | 0.069
3: C1-C2-C3-P4 -175°; C2-C3-P4-C5 -160°; C3-P4-C5-O6 -172°; P4-C5-O6-C7 -178°; C3-P4-C8-C9 180°; P4 on C8 equatorial; Cl12 on C11 equatorial; C14 on C13 equatorial | 0.074
4: C1-C2-C3-P4 176°; C2-C3-P4-C5 174°; C3-P4-C5-O6 -164°; P4-C5-O6-C7 -71°; C3-P4-C8-C9 60°; P4 on C8 equatorial; Cl12 on C11 equatorial; C14 on C13 equatorial | 0.075
5: C1-C2-C3-P4 -174°; C2-C3-P4-C5 -77°; C3-P4-C5-O6 -171°; P4-C5-O6-C7 -177°; C3-P4-C8-C9 56°; P4 on C8 equatorial; Cl12 on C11 equatorial; C14 on C13 equatorial | 0.116

CCC[P@](COC)[C@H]1CC[C@@H](Cl)[C@@H](Cc2n[nH]c3ccccc23)C1:

1: C1-C2-C3-P4 177°; C2-C3-P4-C5 65°; C3-P4-C5-O6 -63°; P4-C5-O6-C7 -178°; C3-P4-C8-C9 174°; P4 on C8 equatorial; Cl12 on C11 axial; C14 on C13 equatorial | 0.000
2: C1-C2-C3-P4 -69°; C2-C3-P4-C5 -80°; C3-P4-C5-O6 -44°; P4-C5-O6-C7 -179°; C3-P4-C8-C9 43°; P4 on C8 equatorial; Cl12 on C11 axial; C14 on C13 equatorial | 0.054
3: C1-C2-C3-P4 171°; C2-C3-P4-C5 173°; C3-P4-C5-O6 -164°; P4-C5-O6-C7 172°; C3-P4-C8-C9 -91°; P4 on C8 equatorial; Cl12 on C11 axial; C14 on C13 equatorial | 0.058
4: C1-C2-C3-P4 75°; C2-C3-P4-C5 41°; C3-P4-C5-O6 -71°; P4-C5-O6-C7 178°; C3-P4-C8-C9 177°; P4 on C8 equatorial; Cl12 on C11 axial; C14 on C13 equatorial | 0.123
5: C1-C2-C3-P4 66°; C2-C3-P4-C5 -122°; C3-P4-C5-O6 65°; P4-C5-O6-C7 178°; C3-P4-C8-C9 163°; P4 on C8 equatorial; Cl12 on C11 axial; C14 on C13 equatorial | 0.127

CCC[P@](COC)[C@@H]1CC[C@H](Cl)[C@H](Cc2n[nH]c3ccccc23)C1:

1: C1-C2-C3-P4 -177°; C2-C3-P4-C5 55°; C3-P4-C5-O6 166°; P4-C5-O6-C7 169°; C3-P4-C8-C9 -65°; P4 on C8 equatorial; Cl12 on C11 axial; C14 on C13 equatorial | 0.000
2: C1-C2-C3-P4 -90°; C2-C3-P4-C5 175°; C3-P4-C5-O6 -177°; P4-C5-O6-C7 179°; C3-P4-C8-C9 176°; P4 on C8 equatorial; Cl12 on C11 axial; C14 on C13 equatorial | 0.017
3: C1-C2-C3-P4 61°; C2-C3-P4-C5 167°; C3-P4-C5-O6 -180°; P4-C5-O6-C7 178°; C3-P4-C8-C9 176°; P4 on C8 equatorial; Cl12 on C11 axial; C14 on C13 equatorial | 0.031
4: C1-C2-C3-P4 56°; C2-C3-P4-C5 -178°; C3-P4-C5-O6 68°; P4-C5-O6-C7 78°; C3-P4-C8-C9 -90°; P4 on C8 equatorial; Cl12 on C11 axial; C14 on C13 equatorial | 0.060
5: C1-C2-C3-P4 -179°; C2-C3-P4-C5 16°; C3-P4-C5-O6 74°; P4-C5-O6-C7 76°; C3-P4-C8-C9 46°; P4 on C8 equatorial; Cl12 on C11 axial; C14 on C13 equatorial | 0.108

CCCS(=O)(=O)C1CC1:

1: C1-C2-C3-S4 -177°; C2-C3-S4-O5 65°; C3-S4-C7-C8 81° | 0.000
2: C1-C2-C3-S4 176°; C2-C3-S4-O5 -50°; C3-S4-C7-C8 146° | 0.001
3: C1-C2-C3-S4 -175°; C2-C3-S4-O5 -180°; C3-S4-C7-C8 156° | 0.008
4: C1-C2-C3-S4 67°; C2-C3-S4-O5 52°; C3-S4-C7-C8 148° | 0.027
5: C1-C2-C3-S4 78°; C2-C3-S4-O5 -50°; C3-S4-C7-C8 145° | 0.041